Conformers (calculated, isolated molecules, atoms numbered as in the SMILES, hydrogens last, ±0.1 kcal/mol)

**CO[C@@H](OC(=O)c1ccsc1)C(=O)CO**

conformer  shape                                                                                                                         energy above the lowest (kcal/mol)
1          C1-O2-C3-O4 67°; O2-C3-O4-C5 73°; C3-O4-C5-O6 2°; O4-C5-C7-C8 178°; O2-C3-C12-O13 -175°; hydrogen bond O15-H···O13 2.04 Å     0.00
2          C1-O2-C3-O4 67°; O2-C3-O4-C5 73°; C3-O4-C5-O6 2°; O4-C5-C7-C8 -3°; O2-C3-C12-O13 -175°; hydrogen bond O15-H···O13 2.04 Å      0.22
3          C1-O2-C3-O4 72°; O2-C3-O4-C5 -148°; C3-O4-C5-O6 5°; O4-C5-C7-C8 -178°; O2-C3-C12-O13 -146°; hydrogen bond O15-H···O13 2.05 Å  0.35
4          C1-O2-C3-O4 72°; O2-C3-O4-C5 -146°; C3-O4-C5-O6 3°; O4-C5-C7-C8 0°; O2-C3-C12-O13 -148°; hydrogen bond O15-H···O13 2.05 Å     0.58
5          C1-O2-C3-O4 119°; O2-C3-O4-C5 -80°; C3-O4-C5-O6 -1°; O4-C5-C7-C8 180°; O2-C3-C12-O13 110°; hydrogen bond O15-H···O13 2.05 Å   1.09

**C=CC(C=C)OC(=O)CCCl**

conformer  shape                                                                                     energy above the lowest (kcal/mol)
1          C1-C2-C3-C4 16°; C2-C3-C4-C5 -128°; C2-C3-O6-C7 150°; C3-O6-C7-O8 -4°; O6-C7-C9-C10 176°  0.00
2          C1-C2-C3-C4 128°; C2-C3-C4-C5 -118°; C2-C3-O6-C7 86°; C3-O6-C7-O8 3°; O6-C7-C9-C10 -176°  0.01
3          C1-C2-C3-C4 125°; C2-C3-C4-C5 119°; C2-C3-O6-C7 85°; C3-O6-C7-O8 2°; O6-C7-C9-C10 144°    0.10
4          C1-C2-C3-C4 14°; C2-C3-C4-C5 -116°; C2-C3-O6-C7 81°; C3-O6-C7-O8 1°; O6-C7-C9-C10 146°    0.21
5          C1-C2-C3-C4 114°; C2-C3-C4-C5 112°; C2-C3-O6-C7 149°; C3-O6-C7-O8 -2°; O6-C7-C9-C10 148°  0.42

**C=Cc1ccccc1CC(=O)c1cccc2nccnc12**

conformer  shape                                                                         energy above the lowest (kcal/mol)
1          C1-C2-C3-C4 -32°; C7-C8-C9-C10 119°; C8-C9-C10-O11 134°; C9-C10-C12-C13 132°  0.00
2          C1-C2-C3-C4 26°; C7-C8-C9-C10 105°; C8-C9-C10-O11 122°; C9-C10-C12-C13 130°   0.68
3          C1-C2-C3-C4 -34°; C7-C8-C9-C10 -42°; C8-C9-C10-O11 129°; C9-C10-C12-C13 149°  1.10
4          C1-C2-C3-C4 149°; C7-C8-C9-C10 127°; C8-C9-C10-O11 144°; C9-C10-C12-C13 134°  2.01

**CC(=O)OCCCCOS(C)(=O)=O**

conformer  shape                                                                                     energy above the lowest (kcal/mol)
1          C1-C2-O4-C5 177°; C2-O4-C5-C6 79°; O4-C5-C6-C7 63°; C5-C6-C7-C8 -70°; C6-C7-C8-O9 -52°    0.00
2          C1-C2-O4-C5 -177°; C2-O4-C5-C6 153°; O4-C5-C6-C7 -58°; C5-C6-C7-C8 -65°; C6-C7-C8-O9 75°  0.14
3          C1-C2-O4-C5 -174°; C2-O4-C5-C6 99°; O4-C5-C6-C7 -72°; C5-C6-C7-C8 170°; C6-C7-C8-O9 -61°  1.30
4          C1-C2-O4-C5 180°; C2-O4-C5-C6 -180°; O4-C5-C6-C7 -64°; C5-C6-C7-C8 179°; C6-C7-C8-O9 64°  1.42
5          C1-C2-O4-C5 -180°; C2-O4-C5-C6 -178°; O4-C5-C6-C7 63°; C5-C6-C7-C8 176°; C6-C7-C8-O9 63°  1.65